**Calculated tautomers (isolated molecules, 298.15 K, from a machine-learned potential, ±0.5 kcal/mol)**

{"tautomer_a": "O=C(O)C1CCN(Cc2ccccc2)C1", "tautomer_b": "OC(O)=C1CCN(Cc2ccccc2)C1", "delta_h_a_to_b_kcal_per_mol": 24.6, "delta_g_a_to_b_kcal_per_mol": 23.3, "b_at_equilibrium": "<1"}
{"tautomer_a": "O=C(O)C1CCN(O)C1", "tautomer_b": "OC(O)=C1CCN(O)C1", "delta_h_a_to_b_kcal_per_mol": 25.5, "delta_g_a_to_b_kcal_per_mol": 25.0, "b_at_equilibrium": "<1"}
{"tautomer_a": "O=C(O)C1CCN(c2ccccc2)C1", "tautomer_b": "OC(O)=C1CCN(c2ccccc2)C1", "delta_h_a_to_b_kcal_per_mol": 24.8, "delta_g_a_to_b_kcal_per_mol": 24.2, "b_at_equilibrium": "<1"}
{"tautomer_a": "O=CC1CCN(C(=O)O)C1", "tautomer_b": "O=C(O)N1CCC(=CO)C1", "delta_h_a_to_b_kcal_per_mol": 8.4, "delta_g_a_to_b_kcal_per_mol": 8.2, "b_at_equilibrium": "<1"}
{"tautomer_a": "O=CC1CCN(C(F)(F)F)C1", "tautomer_b": "OC=C1CCN(C(F)(F)F)C1", "delta_h_a_to_b_kcal_per_mol": 6.8, "delta_g_a_to_b_kcal_per_mol": 7.0, "b_at_equilibrium": "<1"}
{"tautomer_a": "O=CC1CCN(C2CC2)C1", "tautomer_b": "OC=C1CCN(C2CC2)C1", "delta_h_a_to_b_kcal_per_mol": 7.9, "delta_g_a_to_b_kcal_per_mol": 8.1, "b_at_equilibrium": "<1"}
{"tautomer_a": "O=CC1CCN(Cl)C1", "tautomer_b": "OC=C1CCN(Cl)C1", "delta_h_a_to_b_kcal_per_mol": 7.1, "delta_g_a_to_b_kcal_per_mol": 7.3, "b_at_equilibrium": "<1"}
{"tautomer_a": "O=CC1CCN(O)C1", "tautomer_b": "OC=C1CCN(O)C1", "delta_h_a_to_b_kcal_per_mol": 8.1, "delta_g_a_to_b_kcal_per_mol": 8.3, "b_at_equilibrium": "<1"}
{"tautomer_a": "O=CC1CCN([N+](=O)[O-])C1", "tautomer_b": "O=[N+]([O-])N1CCC(=CO)C1", "delta_h_a_to_b_kcal_per_mol": 7.6, "delta_g_a_to_b_kcal_per_mol": 7.3, "b_at_equilibrium": "<1"}
{"tautomer_a": "O=CC1CCN(c2ccccc2)C1", "tautomer_b": "OC=C1CCN(c2ccccc2)C1", "delta_h_a_to_b_kcal_per_mol": 8.2, "delta_g_a_to_b_kcal_per_mol": 8.3, "b_at_equilibrium": "<1"}
{"tautomer_a": "O=[N+]([O-])C1CCN(Br)C1", "tautomer_b": "[O-][N+](O)=C1CCN(Br)C1", "delta_h_a_to_b_kcal_per_mol": 11.2, "delta_g_a_to_b_kcal_per_mol": 10.8, "b_at_equilibrium": "<1"}
{"tautomer_a": "O=[N+]([O-])C1CCN(C2CC2)C1", "tautomer_b": "[O-][N+](O)=C1CCN(C2CC2)C1", "delta_h_a_to_b_kcal_per_mol": 10.6, "delta_g_a_to_b_kcal_per_mol": 10.4, "b_at_equilibrium": "<1"}